## Bond dissociation enthalpies, computed (isolated molecules, 298.15 K, some bonds left out, ±2 kJ/mol)

### NN1C=CCC1

{"bond": "N-N", "radicals_formed": "amino radical, [NH2] + C1=C[N]CC1", "bond_dissociation_enthalpy_kj_per_mol": 200.6}
{"bond": "N-H", "radicals_formed": "[NH]N1C=CCC1 + hydrogen atom, [H]", "bond_dissociation_enthalpy_kj_per_mol": 332.0}
{"bond": "C-H", "radicals_formed": "NN1[C]=CCC1 + hydrogen atom, [H]", "bond_dissociation_enthalpy_kj_per_mol": 470.9}
{"bond": "C-H", "radicals_formed": "NN1C=[C]CC1 + hydrogen atom, [H]", "bond_dissociation_enthalpy_kj_per_mol": 488.0}
{"bond": "C-H", "radicals_formed": "NN1C=C[CH]C1 + hydrogen atom, [H]", "bond_dissociation_enthalpy_kj_per_mol": 345.0}
{"bond": "C-H", "radicals_formed": "NN1[CH]CC=C1 + hydrogen atom, [H]", "bond_dissociation_enthalpy_kj_per_mol": 381.8}

### CC(=O)c1cccnc1Cl

{"bond": "C-C", "radicals_formed": "methyl radical, [CH3] + O=[C]c1cccnc1Cl", "bond_dissociation_enthalpy_kj_per_mol": 351.8}
{"bond": "C-C", "radicals_formed": "acetyl radical, C[C]=O + Clc1[c]cccn1", "bond_dissociation_enthalpy_kj_per_mol": 398.4}
{"bond": "C-Cl", "radicals_formed": "CC(=O)c1[c]nccc1 + chlorine atom, [Cl]", "bond_dissociation_enthalpy_kj_per_mol": 367.2}
{"bond": "C-H", "radicals_formed": "[CH2]C(=O)c1cccnc1Cl + hydrogen atom, [H]", "bond_dissociation_enthalpy_kj_per_mol": 398.4}
{"bond": "C-H", "radicals_formed": "CC(=O)c1[c]ccnc1Cl + hydrogen atom, [H]", "bond_dissociation_enthalpy_kj_per_mol": 474.4}
{"bond": "C-H", "radicals_formed": "CC(=O)c1c[c]cnc1Cl + hydrogen atom, [H]", "bond_dissociation_enthalpy_kj_per_mol": 478.5}
{"bond": "C-H", "radicals_formed": "CC(=O)c1cc[c]nc1Cl + hydrogen atom, [H]", "bond_dissociation_enthalpy_kj_per_mol": 453.8}

### C#CCC(C)O[N+](=O)[O-]

{"bond": "C-C", "radicals_formed": "[C]#C + [CH2]C(C)O[N+](=O)[O-]", "bond_dissociation_enthalpy_kj_per_mol": 524.5}
{"bond": "C-O", "radicals_formed": "C#CC[CH]C + [O][N+](=O)[O-]", "bond_dissociation_enthalpy_kj_per_mol": 353.5}
{"bond": "C-H", "radicals_formed": "[C]#CCC(C)O[N+](=O)[O-] + hydrogen atom, [H]", "bond_dissociation_enthalpy_kj_per_mol": 559.0}
{"bond": "C-H", "radicals_formed": "C#C[CH]C(C)O[N+](=O)[O-] + hydrogen atom, [H]", "bond_dissociation_enthalpy_kj_per_mol": 378.0}
{"bond": "C-H", "radicals_formed": "C#CCC([CH2])O[N+](=O)[O-] + hydrogen atom, [H]", "bond_dissociation_enthalpy_kj_per_mol": 433.0}
{"bond": "N-O", "radicals_formed": "C#CCC(C)[O] + O=[N+][O-]", "bond_dissociation_enthalpy_kj_per_mol": 174.9}

### C=CCS(=O)(=O)NCCl

{"bond": "C-C", "radicals_formed": "vinyl radical, [CH]=C + [CH2]S(=O)(=O)NCCl", "bond_dissociation_enthalpy_kj_per_mol": 430.2}
{"bond": "C-S", "radicals_formed": "allyl radical, [CH2]C=C + O=[S](=O)NCCl", "bond_dissociation_enthalpy_kj_per_mol": 255.3}
{"bond": "N-S", "radicals_formed": "C=CC[S](=O)=O + [NH]CCl", "bond_dissociation_enthalpy_kj_per_mol": 312.7}
{"bond": "C-N", "radicals_formed": "C=CCS([NH])(=O)=O + [CH2]Cl", "bond_dissociation_enthalpy_kj_per_mol": 369.6}
{"bond": "C-Cl", "radicals_formed": "[CH2]NS(=O)(=O)CC=C + chlorine atom, [Cl]", "bond_dissociation_enthalpy_kj_per_mol": 334.4}
{"bond": "C-H", "radicals_formed": "[CH]=CCS(=O)(=O)NCCl + hydrogen atom, [H]", "bond_dissociation_enthalpy_kj_per_mol": 468.9}
{"bond": "C-H", "radicals_formed": "C=[C]CS(=O)(=O)NCCl + hydrogen atom, [H]", "bond_dissociation_enthalpy_kj_per_mol": 459.1}
{"bond": "C-H", "radicals_formed": "C=C[CH]S(=O)(=O)NCCl + hydrogen atom, [H]", "bond_dissociation_enthalpy_kj_per_mol": 364.2}
{"bond": "N-H", "radicals_formed": "C=CCS(=O)(=O)[N]CCl + hydrogen atom, [H]", "bond_dissociation_enthalpy_kj_per_mol": 438.3}
{"bond": "C-H", "radicals_formed": "C=CCS(=O)(=O)N[CH]Cl + hydrogen atom, [H]", "bond_dissociation_enthalpy_kj_per_mol": 405.0}

### CC(=O)OC(COC(F)(F)F)C1CO1

{"bond": "C-C", "radicals_formed": "methyl radical, [CH3] + O=[C]OC(COC(F)(F)F)C1CO1", "bond_dissociation_enthalpy_kj_per_mol": 399.6}
{"bond": "C-O", "radicals_formed": "acetyl radical, C[C]=O + [O]C(COC(F)(F)F)C1CO1", "bond_dissociation_enthalpy_kj_per_mol": 428.1}
{"bond": "C-O", "radicals_formed": "CC([O])=O + FC(F)(F)OC[CH]C1CO1", "bond_dissociation_enthalpy_kj_per_mol": 361.6}
{"bond": "C-C", "radicals_formed": "CC(=O)O[CH]C1CO1 + [CH2]OC(F)(F)F", "bond_dissociation_enthalpy_kj_per_mol": 365.5}
{"bond": "C-O", "radicals_formed": "[CH2]C(OC(C)=O)C1CO1 + [O]C(F)(F)F", "bond_dissociation_enthalpy_kj_per_mol": 413.0}
{"bond": "C-O", "radicals_formed": "CC(=O)OC(C[O])C1CO1 + F[C](F)F", "bond_dissociation_enthalpy_kj_per_mol": 438.3}
{"bond": "C-F", "radicals_formed": "CC(=O)OC(CO[C](F)F)C1CO1 + fluorine atom, [F]", "bond_dissociation_enthalpy_kj_per_mol": 536.8}
{"bond": "C-C", "radicals_formed": "CC(=O)O[CH]COC(F)(F)F + [CH]1CO1", "bond_dissociation_enthalpy_kj_per_mol": 396.9}
{"bond": "C-H", "radicals_formed": "[CH2]C(=O)OC(COC(F)(F)F)C1CO1 + hydrogen atom, [H]", "bond_dissociation_enthalpy_kj_per_mol": 412.8}
{"bond": "C-H", "radicals_formed": "CC(=O)O[C](COC(F)(F)F)C1CO1 + hydrogen atom, [H]", "bond_dissociation_enthalpy_kj_per_mol": 412.1}
{"bond": "C-H", "radicals_formed": "CC(=O)OC([CH]OC(F)(F)F)C1CO1 + hydrogen atom, [H]", "bond_dissociation_enthalpy_kj_per_mol": 417.6}
{"bond": "C-H", "radicals_formed": "CC(=O)OC(COC(F)(F)F)[C]1CO1 + hydrogen atom, [H]", "bond_dissociation_enthalpy_kj_per_mol": 435.2}
{"bond": "C-H", "radicals_formed": "CC(=O)OC(COC(F)(F)F)C1[CH]O1 + hydrogen atom, [H]", "bond_dissociation_enthalpy_kj_per_mol": 436.5}

### C#CC1CCC(NC(C)=O)C1

{"bond": "C-C", "radicals_formed": "[C]#C + CC(=O)NC1C[CH]CC1", "bond_dissociation_enthalpy_kj_per_mol": 511.6}
{"bond": "C-N", "radicals_formed": "C#CC1C[CH]CC1 + CC([NH])=O", "bond_dissociation_enthalpy_kj_per_mol": 393.0}
{"bond": "C-N", "radicals_formed": "C#CC1CCC([NH])C1 + acetyl radical, C[C]=O", "bond_dissociation_enthalpy_kj_per_mol": 407.4}
{"bond": "C-C", "radicals_formed": "C#CC1CCC(N[C]=O)C1 + methyl radical, [CH3]", "bond_dissociation_enthalpy_kj_per_mol": 369.4}
{"bond": "C-H", "radicals_formed": "[C]#CC1CCC(NC(C)=O)C1 + hydrogen atom, [H]", "bond_dissociation_enthalpy_kj_per_mol": 555.7}
{"bond": "C-H", "radicals_formed": "C#C[C]1CCC(NC(C)=O)C1 + hydrogen atom, [H]", "bond_dissociation_enthalpy_kj_per_mol": 359.2}
{"bond": "C-H", "radicals_formed": "C#CC1[CH]CC(NC(C)=O)C1 + hydrogen atom, [H]", "bond_dissociation_enthalpy_kj_per_mol": 410.9}
{"bond": "C-H", "radicals_formed": "C#CC1C[CH]C(NC(C)=O)C1 + hydrogen atom, [H]", "bond_dissociation_enthalpy_kj_per_mol": 407.8}
{"bond": "C-H", "radicals_formed": "C#CC1CC[C](NC(C)=O)C1 + hydrogen atom, [H]", "bond_dissociation_enthalpy_kj_per_mol": 388.8}
{"bond": "N-H", "radicals_formed": "C#CC1CCC([N]C(C)=O)C1 + hydrogen atom, [H]", "bond_dissociation_enthalpy_kj_per_mol": 450.1}
{"bond": "C-H", "radicals_formed": "C#CC1CCC(NC([CH2])=O)C1 + hydrogen atom, [H]", "bond_dissociation_enthalpy_kj_per_mol": 411.7}
{"bond": "C-H", "radicals_formed": "C#CC1[CH]C(NC(C)=O)CC1 + hydrogen atom, [H]", "bond_dissociation_enthalpy_kj_per_mol": 414.0}